Electron affinities of radicals (computed, isolated molecules, 298.15 K, ±0.5 kcal/mol):

radical: anion, electron affinity (kcal/mol)
- CC(C)COC(=O)[C](N)C(C)(C)C: CC(C)COC(=O)[C-](N)C(C)(C)C, 23.7
- CC(C)COC(=O)[C](N)C(C)C: CC(C)COC(=O)[C-](N)C(C)C, 23.8
- CC(C)COC(=O)[C](N)C1CC1: CC(C)COC(=O)[C-](N)C1CC1, 24.3
- CC(C)COC(=O)[C](N)Cc1ccccc1: CC(C)COC(=O)[C-](N)Cc1ccccc1, 26.7
- CC(C)COC(=O)[C](N)F: CC(C)COC(=O)[C-](N)F, 27.2
- CC(C)COC(=O)C([NH])C(C)C: CC(C)COC(=O)C([NH-])C(C)C, 29.1
- CC(C)COC(=O)C([NH])C(C)(C)C: CC(C)COC(=O)C([NH-])C(C)(C)C, 30.4
- CC(C)COC(=O)[C](N)CO: CC(C)COC(=O)[C-](N)CO, 30.7
- CC(C)COC(=O)C([NH])C1CC1: CC(C)COC(=O)C([NH-])C1CC1, 32.0
- CC(C)COC(=O)C([NH])Cc1ccccc1: CC(C)COC(=O)C([NH-])Cc1ccccc1, 33.0
- CC(C)COC(=O)[C](N)Br: CC(C)COC(=O)[C-](N)Br, 35.4
- CC(C)[C](N)C(=O)OC[N+](=O)[O-]: CC(C)[C-](N)C(=O)OC[N+](=O)[O-], 37.5
- CC(C)COC(=O)[C](N)C(N)=O: CC(C)COC(=O)[C-](N)C(N)=O, 39.6
- CC(C)C([NH])C(=O)OC[N+](=O)[O-]: CC(C)C([NH-])C(=O)OC[N+](=O)[O-], 40.4
- CC(C)COC(=O)C([NH])CO: CC(C)COC(=O)C([NH-])CO, 40.6
- CC(C)COC(=O)[C](N)C(F)(F)F: CC(C)COC(=O)[C-](N)C(F)(F)F, 41.2
- CC(C)COC(=O)C([NH])C(F)(F)F: CC(C)COC(=O)C([NH-])C(F)(F)F, 44.0
- CC(C)COC(=O)C([NH])C(N)=O: CC(C)COC(=O)C([NH-])C(N)=O, 44.7
- CC(C)COC(=O)[C](N)C(=O)O: CC(C)COC(=O)[C-](N)C(=O)O, 46.9
- CC(C)COC(=O)[C](N)C#N: CC(C)COC(=O)[C-](N)C#N, 47.1
- CC(C)COC(=O)C([NH])C#N: CC(C)COC(=O)C([NH-])C#N, 47.8
- CC(C)COC(=O)C(N)C[O]: CC(C)COC(=O)C(N)C[O-], 55.5
- CC(C)COC(=O)C(N)C([NH])=O: CC(C)COC(=O)C(N)C([NH-])=O, 78.5
- CC(C)COC(=O)C(N)C([O])=O: CC(C)COC(=O)C(N)C(=O)[O-], 92.8